**Enthalpies of isomers, computed (isolated molecules, 298.15 K)**

C2H3N5O4S (±0.5 kcal/mol):

isomer: enthalpy above the lowest of these (kcal/mol)
NS(=O)(=O)c1nnnn1C(=O)O: 0.0
O=S(=O)(N/C=N\O)c1nnno1: 69.6
NS(=O)(=O)/C(=N\O)c1nnon1: 75.3

C7H11FO (±0.4 kcal/mol):

CC(=O)[C@H]1CC[C@H](F)C1: 0.0
CC(=O)[C@H]1CCC[C@@H]1F: 1.0
O=C[C@H]1CCC[C@H](F)C1: 1.9
O=C[C@@H]1CC[C@@H](F)CC1: 2.2
O=C[C@H]1CCCC[C@@H]1F: 3.2
O=C[C@H]1CC[C@H](CF)C1: 10.0
CC(=O)[C@H]1CC[C@@H]1CF: 20.8
F[C@H]1CC[C@H]([C@@H]2CO2)C1: 29.7
OCC[C@H]1C[C@@H]1/C=C\F: 42.5
OC/C=C(\CF)C1CC1: 45.7
CO/C=C/[C@H]1C[C@@H]1CF: 49.5
FC[C@H]1O[C@@H]1C1CCC1: 50.7

C11H10F2N4O (±0.3 kcal/mol):

CCc1cc(/N=C/c2oncc2C(F)F)ncn1: 0.0
CCc1cc(/N=C\c2oncc2C(F)F)ncn1: 5.6

C8H8ClNO2 (±0.5 kcal/mol):

NCc1ccc(C(=O)O)cc1Cl: 0.0
COc1cccc(C(N)=O)c1Cl: 14.3

C14H15NO (±0.7 kcal/mol):

CC(C)(C)c1ccc2ccc(C=O)cc2n1: 0.0
CC(=O)c1ccc2cccc(N(C)C)c2c1: 9.2
Nc1cccc(OCCc2ccccc2)c1: 12.2
COCc1ccc(-c2ccc(N)cc2)cc1: 14.7
COc1cccc(NCc2ccccc2)c1: 20.5
N#Cc1ccc(CC(=O)CC2CCC2)cc1: 30.3
N#Cc1ccc([C@H]2CC[C@@H]([C@@H]3CO3)C2)cc1: 37.7
CN(C)c1cccc(/C=C/c2ccco2)c1: 39.7

C7H9F3O2S (±0.2 kcal/mol):

CC(=O)[C@H]1CSC[C@@H]1OC(F)(F)F: 0.0
CC(=O)[C@H]1CSC[C@H]1OC(F)(F)F: 1.3

C11H13BO2 (±0.2 kcal/mol):

OB(O)c1cccc(/C=C/C2CC2)c1: 0.0
OB(O)c1cccc(/C=C\C2CC2)c1: 3.0

C14H21F2N3S (±0.3 kcal/mol):

Cc1cc(/C(N)=C(\C(F)F)N2CCCCCNC2)cs1: 0.0
Cc1cc(/C(N)=C(/C(F)F)N2CCCCCNC2)cs1: 3.1